**Computed geometry (isolated molecules, Å, at the energy minimum)**

45
C15H25BrN2OS
H 1.0256 -1.8377 0.9681
C -0.7817 -0.4792 -0.4128
C -1.7145 2.5083 1.3810
C -1.6487 0.1243 1.8318
C -0.8298 -1.1634 3.8209
H -0.6165 -2.3395 1.3338
C -0.3939 -0.7953 -2.6782
C -0.8196 2.7046 0.1681
H 0.8490 1.0974 2.1680
H 0.9875 1.9559 -0.7040
H -0.6155 -1.1140 4.8889
H -0.6897 0.9713 3.5855
H -1.5915 -1.9372 3.6860
H 2.0946 0.3666 -2.8314
O -2.3744 1.2506 1.3660
N 2.1207 -1.2103 -4.2436
C -0.3872 -0.2098 1.0118
H -0.2692 -0.1023 -4.7058
C 1.8478 -2.2828 -3.3870
N 0.0487 -0.3750 -1.3654
H -2.5207 3.2402 1.3682
C 1.6703 0.1080 -3.8068
H -1.3407 2.2558 -0.6802
H 2.2044 -3.2184 -3.8009
Br 2.9920 -2.2072 -1.6665
C -1.3874 0.1711 3.3331
C 0.4185 -1.5554 3.0390
C 0.1363 -1.5709 1.5412
H -2.3314 0.4014 3.8285
H 0.7652 -2.5417 3.3503
H -0.7451 3.7736 -0.0437
C 0.7317 0.8382 1.1154
H -1.1572 2.6500 2.3126
H 1.6652 0.3568 0.8176
H 2.0232 0.8280 -4.5423
H -1.4877 -0.8533 -2.7444
H 1.2380 2.8744 0.7621
H -0.1606 1.1659 -3.4720
H -2.3481 -0.7016 1.6604
C 0.5912 2.1278 0.2958
H 1.2281 -0.8558 3.2586
H 3.0992 -1.2030 -4.4940
H -1.8006 -0.8596 -0.5737
S 0.1207 -2.5107 -3.0055
C 0.1539 0.1538 -3.7345

Structure: Br[C@@H]1NCC[C@H](/N=C/[C@@]23CCCCO[C@@H]2CCCC3)S1